One bond to hydrogen stretched or pressed, calculated positions (Å) and forces (eV/Å, ±0.009). Atoms in the order of the SMILES, hydrogens last

molecule,bond,relaxed length (Å),length (Å),"force on H, away from its neighbour (eV/Å)",energy above the relaxed shape (eV)
O=C[C@@H](/C=C/[C@@H]1CO1)Oc1ccccc1,C12–H24,1.081,0.995,3.911,0.155
CO[C@@H]1N[C@@H]1[C@H]1CO1,N4–H13,1.013,1.316,-5.140,1.080
N#C[C@@H](CCC(=O)O)C(=O)O,O11–H18,0.967,0.889,5.048,0.178

## O=C[C@@H](/C=C/[C@@H]1CO1)Oc1ccccc1

atom x y z Fx Fy Fz
O1 -0.655 -3.275 -0.526 0.023 0.013 0.017
C2 -0.189 -2.284 -0.026 -0.033 0.005 -0.036
C3 -0.706 -0.880 -0.330 0.015 -0.012 0.022
C4 -1.882 -0.641 0.566 0.001 0.031 0.006
C5 -1.931 0.295 1.513 -0.008 -0.012 -0.007
C6 -3.112 0.497 2.365 0.003 -0.019 0.001
C7 -3.430 1.821 2.905 -0.025 0.025 0.009
O8 -2.842 0.824 3.736 -0.001 0.001 -0.006
O9 0.285 0.083 -0.060 -0.005 -0.012 -0.012
C10 1.377 0.106 -0.887 -0.024 -0.003 0.027
C11 1.556 -0.735 -1.980 0.016 0.047 0.026
C12 2.717 -0.614 -2.746 -0.453 2.306 2.964
C13 3.684 0.328 -2.433 -0.073 0.022 0.074
C14 3.489 1.165 -1.335 0.056 0.016 -0.015
C15 2.345 1.057 -0.564 -0.001 0.025 0.024
H16 0.619 -2.317 0.726 0.008 -0.004 0.013
H17 -1.025 -0.846 -1.376 -0.001 -0.003 -0.010
H18 -2.716 -1.313 0.407 -0.016 -0.015 0.000
H19 -1.090 0.955 1.677 0.013 0.009 0.006
H20 -3.927 -0.207 2.234 0.003 0.000 -0.005
H21 -2.782 2.654 2.661 -0.002 -0.003 0.004
H22 -4.459 2.065 3.136 0.022 -0.005 -0.002
H23 0.824 -1.479 -2.251 -0.002 -0.006 -0.003
H24 2.842 -1.219 -3.526 0.493 -2.377 -3.066
H25 4.578 0.412 -3.032 0.009 -0.001 -0.011
H26 4.235 1.905 -1.078 -0.015 -0.009 0.000
H27 2.179 1.697 0.291 -0.002 -0.017 -0.018

## CO[C@@H]1N[C@@H]1[C@H]1CO1

atom x y z Fx Fy Fz
C1 -2.110 -0.865 0.929 -0.041 -0.028 -0.009
O2 -0.724 -0.595 1.059 0.009 0.025 -0.115
C3 -0.442 0.722 0.772 -0.039 0.209 0.320
N4 -0.452 1.090 -0.637 -1.647 4.474 -1.065
C5 0.826 1.039 0.099 0.108 0.244 0.128
C6 1.784 -0.027 -0.299 -0.035 0.010 -0.069
C7 1.484 -0.969 -1.366 0.051 -0.039 0.006
O8 2.380 0.127 -1.590 0.009 -0.003 0.007
H9 -2.694 -0.238 1.608 0.001 0.008 0.007
H10 -2.256 -1.908 1.192 0.004 0.009 -0.005
H11 -2.439 -0.691 -0.096 0.003 0.002 0.012
H12 -0.857 1.432 1.483 0.024 -0.038 -0.004
H13 -0.846 2.335 -0.796 1.597 -4.826 0.784
H14 1.288 1.985 0.357 0.011 -0.070 0.013
H15 2.482 -0.326 0.475 -0.008 0.006 0.013
H16 0.533 -0.883 -1.869 -0.032 0.000 -0.020
H17 1.955 -1.944 -1.354 -0.017 0.019 -0.003

## N#C[C@@H](CCC(=O)O)C(=O)O

atom x y z Fx Fy Fz
N1 -1.661 -0.850 2.223 -0.024 0.004 0.034
C2 -1.128 -0.880 1.198 0.031 -0.012 -0.038
C3 -0.394 -0.868 -0.071 0.025 0.000 0.021
C4 0.947 -0.145 0.070 0.002 -0.006 0.023
C5 0.813 1.274 0.595 0.015 0.009 -0.002
C6 0.084 2.187 -0.350 -0.022 0.007 -0.020
O7 -0.395 1.866 -1.409 0.015 0.005 0.022
O8 0.019 3.442 0.125 -0.001 -0.008 -0.011
C9 -0.200 -2.291 -0.572 0.016 0.176 0.055
O10 0.864 -2.800 -0.785 -0.041 -0.023 -0.013
O11 -1.377 -2.899 -0.769 -0.879 4.549 1.579
H12 -1.016 -0.351 -0.804 -0.009 0.002 -0.015
H13 1.421 -0.141 -0.909 0.002 0.000 -0.003
H14 1.587 -0.719 0.738 -0.006 0.002 -0.008
H15 1.797 1.707 0.774 -0.011 -0.005 0.001
H16 0.292 1.302 1.555 0.003 -0.001 -0.002
H17 -0.468 3.960 -0.528 0.005 0.001 0.003
H18 -1.200 -3.722 -1.054 0.882 -4.698 -1.628